Calculated positions (Å), a relaxed molecule. Atoms in the order of the SMILES, hydrogens last

CC(=O)CCC#CC1CCC1

Bonds of each atom but hydrogen, with their lengths:
C1: C2 1.507, H12 1.091, H13 1.090, H14 1.085
C2: C1 1.507, O3 1.211, C4 1.513
O3: C2 1.211
C4: C2 1.513, C5 1.524, H15 1.092, H16 1.092
C5: C4 1.524, C6 1.461, H17 1.091, H18 1.089
C6: C5 1.461, C7 1.208
C7: C6 1.208, C8 1.453
C8: C7 1.453, C9 1.551, C11 1.552, H19 1.090
C9: C8 1.551, C10 1.544, H20 1.087, H21 1.088
C10: C9 1.544, C11 1.544, H22 1.087, H23 1.089
C11: C8 1.552, C10 1.544, H24 1.087, H25 1.089

Double bond: C2=O3
Triple bond: C6#C7

Angles: C1–C2–O3 122°, C1–C2–C4 116°, O3–C2–C4 122°, C2–C4–C5 113°, C4–C5–C6 112°, C5–C6–C7 179°, C6–C7–C8 177°, C7–C8–C9 119°, C7–C8–C11 119°, C9–C8–C11 88°, C8–C9–C10 88°, C9–C10–C11 88°, C8–C11–C10 88°

{"atoms": ["C", "C", "O", "C", "C", "C", "C", "C", "C", "C", "C", "H", "H", "H", "H", "H", "H", "H", "H", "H", "H", "H", "H", "H", "H"],
 "positions": [[-0.088, 3.461, 3.644], [-0.953, 2.58, 2.78], [-2.162, 2.626, 2.827], [-0.228, 1.633, 1.849], [-1.182, 0.78, 1.021], [-0.465, -0.116, 0.116], [0.15, -0.85, -0.621], [0.829, -1.742, -1.546], [0.885, -1.364, -3.049], [0.71, -2.861, -3.382], [0.123, -3.058, -1.968], [0.547, 4.088, 3.017], [0.571, 2.849, 4.259], [-0.712, 4.085, 4.276], [0.426, 2.22, 1.2], [0.436, 1.003, 2.445], [-1.822, 0.202, 1.689], [-1.848, 1.429, 0.454], [1.834, -1.966, -1.187], [1.776, -0.852, -3.403], [0.002, -0.791, -3.324], [0.082, -3.12, -4.23], [1.672, -3.36, -3.485], [0.376, -3.961, -1.419], [-0.957, -2.919, -1.965]]}